## Reaction energies (computed, gas phase, 298.15 K, machine-learned potential, ±0.6 kcal/mol)

{"reaction": "N#CN1CCC(Cl)C1 + ClCl -> N#CN1CC(Cl)C(Cl)C1 + Cl", "type": "chlorination of a saturated carbon", "reaction_enthalpy_kcal_per_mol": -28.3, "gibbs_energy_of_reaction_kcal_per_mol": -27.6, "log10_k": 20.2}
{"reaction": "N#CN1CCC(Cl)C1 + O -> NC(=O)N1CCC(Cl)C1", "type": "addition of water to the C≡N bond", "reaction_enthalpy_kcal_per_mol": -32.2, "gibbs_energy_of_reaction_kcal_per_mol": -20.6, "log10_k": 15.1}
{"reaction": "N#CN1CCC(Cl)C1 + O -> N#CN1CCC(O)C1 + Cl", "type": "exchange of chlorine for hydroxyl", "reaction_enthalpy_kcal_per_mol": 4.1, "gibbs_energy_of_reaction_kcal_per_mol": 4.4, "log10_k": -3.3}
{"reaction": "N#CN1CCC(Cl)C1 -> N#CN1C=CCC1 + Cl", "type": "loss of hydrogen chloride", "reaction_enthalpy_kcal_per_mol": 12.3, "gibbs_energy_of_reaction_kcal_per_mol": 1.4, "log10_k": -1.0}
{"reaction": "N#CN1CCC(Cl)C1 -> N#CN1CC=CC1 + Cl", "type": "loss of hydrogen chloride", "reaction_enthalpy_kcal_per_mol": 13.8, "gibbs_energy_of_reaction_kcal_per_mol": 2.8, "log10_k": -2.0}
{"reaction": "N#CN1CCC(Cl)C1 + ClCl -> N#CN1CCC(Cl)C1Cl + Cl", "type": "chlorination of a saturated carbon", "reaction_enthalpy_kcal_per_mol": -31.4, "gibbs_energy_of_reaction_kcal_per_mol": -31.1, "log10_k": 22.8}
{"reaction": "N#CN1CCC(F)C1 + ClCl -> N#CN1CCC(F)C1Cl + Cl", "type": "chlorination of a saturated carbon", "reaction_enthalpy_kcal_per_mol": -30.7, "gibbs_energy_of_reaction_kcal_per_mol": -30.5, "log10_k": 22.4}
{"reaction": "N#CN1CCC(F)C1 + ClCl -> N#CN1CC(F)CC1Cl + Cl", "type": "chlorination of a saturated carbon", "reaction_enthalpy_kcal_per_mol": -30.4, "gibbs_energy_of_reaction_kcal_per_mol": -29.8, "log10_k": 21.9}
{"reaction": "N#CN1CCC(F)C1 + O -> NC(=O)N1CCC(F)C1", "type": "addition of water to the C≡N bond", "reaction_enthalpy_kcal_per_mol": -31.8, "gibbs_energy_of_reaction_kcal_per_mol": -20.2, "log10_k": 14.8}
{"reaction": "N#CN1CCC(N)C1 + O -> NC(=O)N1CCC(N)C1", "type": "addition of water to the C≡N bond", "reaction_enthalpy_kcal_per_mol": -32.0, "gibbs_energy_of_reaction_kcal_per_mol": -20.0, "log10_k": 14.7}
{"reaction": "N#CN1CCC(N)C1 + ClCl -> N#CN1CC(N)C(Cl)C1 + Cl", "type": "chlorination of a saturated carbon", "reaction_enthalpy_kcal_per_mol": -30.1, "gibbs_energy_of_reaction_kcal_per_mol": -29.1, "log10_k": 21.3}
{"reaction": "N#CN1CCC(N)C1 + ClCl -> N#CN1CC(N)CC1Cl + Cl", "type": "chlorination of a saturated carbon", "reaction_enthalpy_kcal_per_mol": -31.9, "gibbs_energy_of_reaction_kcal_per_mol": -31.1, "log10_k": 22.8}
{"reaction": "N#CN1CCCC1 + ClCl -> N#CN1CCC(Cl)C1 + Cl", "type": "chlorination of a saturated carbon", "reaction_enthalpy_kcal_per_mol": -29.5, "gibbs_energy_of_reaction_kcal_per_mol": -28.6, "log10_k": 20.9}
{"reaction": "N#CN1CCCC1 + ClCl -> N#CN1CCCC1Cl + Cl", "type": "chlorination of a saturated carbon", "reaction_enthalpy_kcal_per_mol": -32.5, "gibbs_energy_of_reaction_kcal_per_mol": -31.9, "log10_k": 23.4}
{"reaction": "N#CN1CCCC1 + O -> NC(=O)N1CCCC1", "type": "addition of water to the C≡N bond", "reaction_enthalpy_kcal_per_mol": -31.2, "gibbs_energy_of_reaction_kcal_per_mol": -19.5, "log10_k": 14.3}